Bond strengths (computed, isolated molecules, 298.15 K, machine-learned potential, ±0.5 kcal/mol)

**C(=CCC1CC1)CC1CC1**

| bond | radicals formed | bond dissociation enthalpy (kcal/mol) |
| --- | --- | --- |
| C-H | [CH](C=CCC1CC1)C1CC1 + [H] | 83.6 |
| C-C | [CH2]C=CCC1CC1 + [CH]1CC1 | 83.8 |
| C-C | [CH]=CCC1CC1 + [CH2]C1CC1 | 98.1 |
| C-H | C(=CCC1CC1)C[C]1CC1 + [H] | 106.5 |
| C-H | [C](=CCC1CC1)CC1CC1 + [H] | 108.4 |
| C-H | [CH]1CC1CC=CCC1CC1 + [H] | 108.8 |

**C(=CCC1CC1)CCc1ccccc1**

| bond | radicals formed | bond dissociation enthalpy (kcal/mol) |
| --- | --- | --- |
| C-C | [CH2]C=CCC1CC1 + [CH2]c1ccccc1 | 63.5 |
| C-H | [CH](C=CCCc1ccccc1)C1CC1 + [H] | 84.2 |
| C-C | [CH2]C=CCCc1ccccc1 + [CH]1CC1 | 84.6 |
| C-H | [CH](C=CCC1CC1)Cc1ccccc1 + [H] | 86.5 |
| C-H | [CH](CC=CCC1CC1)c1ccccc1 + [H] | 89.3 |
| C-C | [CH]=CCCc1ccccc1 + [CH2]C1CC1 | 98.8 |
| C-C | [CH]=CCC1CC1 + [CH2]Cc1ccccc1 | 102.1 |
| C-C | [CH2]CC=CCC1CC1 + [c]1ccccc1 | 103.7 |
| C-H | C(=CC[C]1CC1)CCc1ccccc1 + [H] | 106.5 |
| C-H | [C](=CCC1CC1)CCc1ccccc1 + [H] | 108.1 |
| C-H | [C](=CCCc1ccccc1)CC1CC1 + [H] | 108.5 |
| C-H | [CH]1CC1CC=CCCc1ccccc1 + [H] | 109.2 |
| C-H | [c]1ccccc1CCC=CCC1CC1 + [H] | 112.5 |
| C-H | [c]1cccc(CCC=CCC2CC2)c1 + [H] | 112.6 |
| C-H | [c]1ccc(CCC=CCC2CC2)cc1 + [H] | 112.9 |

**C=CCC=CCC#N**

| bond | radicals formed | bond dissociation enthalpy (kcal/mol) |
| --- | --- | --- |
| C-H | C=C[CH]C=CCC#N + [H] | 75.6 |
| C-H | C=CCC=C[CH]C#N + [H] | 81.1 |
| C-C | [CH]=C + [CH2]C=CCC#N | 86.2 |
| C-C | [CH2]C=C + [CH]=CCC#N | 87.6 |
| C-C | [CH]=CCC=C + [CH2]C#N | 94.4 |
| C-C | [CH2]C=CCC=C + [C]#N | 106.0 |
| C-H | C=[C]CC=CCC#N + [H] | 108.1 |
| C-H | C=CC[C]=CCC#N + [H] | 109.3 |
| C-H | C=CCC=[C]CC#N + [H] | 110.7 |
| C-H | [CH]=CCC=CCC#N + [H] | 111.3 |

**C=CCC=CCC(=O)N=[N+]=[N-]**

| bond | radicals formed | bond dissociation enthalpy (kcal/mol) |
| --- | --- | --- |
| C-C | [CH2]C=CCC=C + [N-]=[N+]=N[C]=O | 75.1 |
| C-H | C=C[CH]C=CCC(=O)N=[N+]=[N-] + [H] | 77.6 |
| C-N | C=CCC=CC[C]=O + [N]=[N+]=[N-] | 78.2 |
| C-H | C=CCC=C[CH]C(=O)N=[N+]=[N-] + [H] | 79.9 |
| C-C | [CH]=C + [CH2]C=CCC(=O)N=[N+]=[N-] | 86.2 |
| C-C | [CH2]C=C + [CH]=CCC(=O)N=[N+]=[N-] | 86.7 |
| C-C | [CH]=CCC=C + [CH2]C(=O)N=[N+]=[N-] | 96.3 |
| C-H | C=[C]CC=CCC(=O)N=[N+]=[N-] + [H] | 108.5 |
| C-H | C=CC[C]=CCC(=O)N=[N+]=[N-] + [H] | 108.7 |
| C-H | C=CCC=[C]CC(=O)N=[N+]=[N-] + [H] | 110.4 |
| C-H | [CH]=CCC=CCC(=O)N=[N+]=[N-] + [H] | 111.7 |

**C=CCC=CCC(C)(C)C**

| bond | radicals formed | bond dissociation enthalpy (kcal/mol) |
| --- | --- | --- |
| C-C | [CH2]C=CCC=C + C[C](C)C | 72.4 |
| C-H | C=C[CH]C=CCC(C)(C)C + [H] | 77.2 |
| C-C | [CH]=C + [CH2]C=CCC(C)(C)C | 85.7 |
| C-C | [CH2]C=C + [CH]=CCC(C)(C)C | 86.5 |
| C-C | C=CCC=CC[C](C)C + [CH3] | 87.6 |
| C-H | C=CCC=C[CH]C(C)(C)C + [H] | 88.4 |
| C-C | [CH]=CCC=C + [CH2]C(C)(C)C | 101.7 |
| C-H | [CH2]C(C)(C)CC=CCC=C + [H] | 102.5 |
| C-H | C=CCC=[C]CC(C)(C)C + [H] | 107.7 |
| C-H | C=[C]CC=CCC(C)(C)C + [H] | 107.7 |
| C-H | C=CC[C]=CCC(C)(C)C + [H] | 108.8 |
| C-H | [CH]=CCC=CCC(C)(C)C + [H] | 111.3 |

**C=CCC=CCC(N)=O**

| bond | radicals formed | bond dissociation enthalpy (kcal/mol) |
| --- | --- | --- |
| C-C | [CH2]C=CCC=C + N[C]=O | 73.2 |
| C-H | C=C[CH]C=CCC(N)=O + [H] | 76.5 |
| C-H | C=CCC=C[CH]C(N)=O + [H] | 82.2 |
| C-C | [CH]=C + [CH2]C=CCC(N)=O | 85.9 |
| C-C | [CH2]C=C + [CH]=CCC(N)=O | 87.3 |
| C-C | [CH]=CCC=C + [CH2]C(N)=O | 98.4 |
| C-N | C=CCC=CC[C]=O + [NH2] | 99.2 |
| C-H | C=[C]CC=CCC(N)=O + [H] | 108.0 |
| C-H | C=CCC=[C]CC(N)=O + [H] | 108.6 |
| C-H | C=CC[C]=CCC(N)=O + [H] | 108.8 |
| C-H | [CH]=CCC=CCC(N)=O + [H] | 110.6 |
| N-H | C=CCC=CCC([NH])=O + [H] | 112.8 |